Relaxed molecules, calculated positions (Å). Atoms in no particular order

21
C9H9ClO2
C 1.648 -0.243 1.689
O -0.458 -0.553 -3.604
Cl 1.958 -1.277 4.164
C 1.012 -0.692 2.838
H -0.848 -1.008 3.851
O 1.107 0.824 -2.585
H 0.275 -0.998 -4.038
H 2.727 -0.250 1.635
C 0.019 -0.053 -2.382
C -1.152 0.603 -1.721
H 1.388 0.599 -0.258
H 0.768 1.614 -3.015
H -2.298 1.166 -0.091
C 0.888 0.221 0.622
C -1.366 0.709 -0.404
H -2.198 -0.167 1.956
H 0.427 -0.854 -1.764
C -0.510 0.236 0.693
C -0.372 -0.667 2.945
H -1.896 0.989 -2.407
C -1.119 -0.194 1.877

Bonds of each atom but hydrogen, with their lengths:
C1: C4 1.388, H8 1.080, C14 1.390
O2: H7 0.961, C9 1.404
Cl3: C4 1.731
C4: C1 1.388, Cl3 1.731, C19 1.388
O6: C9 1.412, H12 0.961
C9: O2 1.404, O6 1.412, C10 1.496, H17 1.091
C10: C9 1.496, C15 1.338, H20 1.083
C14: C1 1.390, H11 1.080, C18 1.400
C15: C10 1.338, H13 1.084, C18 1.470
C18: C14 1.400, C15 1.470, C21 1.399
C19: C4 1.388, H5 1.079, C21 1.386
C21: H16 1.082, C18 1.399, C19 1.386

Double bond: C10=C15
Aromatic bonds: C1:C4, C1:C14, C4:C19, C14:C18, C18:C21, C19:C21

SMILES: OC(O)/C=C\c1ccc(Cl)cc1

Atoms in the order of the SMILES: O6, C9, O2, C10, C15, C18, C14, C1, C4, Cl3, C19, C21

19
C5H12N2
H -0.569 -2.071 -0.064
N -1.851 0.183 0.009
H 0.642 2.105 -2.377
C -0.149 -1.391 0.679
H 0.431 2.509 -0.614
H -0.318 -1.189 2.708
C 0.317 0.341 -1.056
N -0.823 -1.638 1.955
C 1.754 0.767 -0.989
C -0.417 0.032 0.218
H 0.021 -0.270 -1.898
H -2.084 1.150 -0.173
H 0.933 -1.553 0.716
C 0.688 1.765 -1.355
H -0.838 -2.625 2.166
H 2.202 0.854 -0.009
H -0.027 0.710 0.997
H -2.337 -0.109 0.848
H 2.424 0.432 -1.765

Bonds of each atom but hydrogen, with their lengths:
N2: C10 1.457, H12 1.011, H18 1.013
C4: H1 1.091, N8 1.464, C10 1.520, H13 1.095
C7: C9 1.500, C10 1.502, H11 1.082, C14 1.502
N8: C4 1.464, H6 1.012, H15 1.009
C9: C7 1.500, C14 1.505, H16 1.081, H19 1.079
C10: N2 1.457, C4 1.520, C7 1.502, H17 1.104
C14: H3 1.078, H5 1.081, C7 1.502, C9 1.505

SMILES: NC[C@H](N)C1CC1

Atoms in the order of the SMILES: N8, C4, C10, N2, C7, C14, C9